Computed acidities (gas phase, 298.15 K, ±0.5 kcal/mol):

NC(F)C(=O)NCCl

ion formed	atom	deprotonation enthalpy (kcal/mol)
NC(F)C(=O)[N-]CCl	N	341.5
N[C-](F)C(=O)NCCl	C	366.0

NC(F)C(=O)NCO

ion formed	atom	deprotonation enthalpy (kcal/mol)
NC(F)C(=O)[N-]CO	N	345.5
NC(F)C(=O)NC[O-]	O	353.5
N[C-](F)C(=O)NCO	C	370.0

NC(F)C(=O)NCS

ion formed	atom	deprotonation enthalpy (kcal/mol)
NC(F)C(=O)NC[S-]	S	342.0
NC(F)C(=O)[N-]CS	N	344.1
N[C-](F)C(=O)NCS	C	370.3

NC(N)C(=O)NCC=O

ion formed	atom	deprotonation enthalpy (kcal/mol)
NC(N)C(=O)[N-]CC=O	N	347.3
NC(N)C(=O)N[CH-]C=O	C	350.9
N[C-](N)C(=O)NCC=O	C	370.6
[NH-]C(N)C(=O)NCC=O	N	371.2

NC(N)C(=O)NCCF

ion formed	atom	deprotonation enthalpy (kcal/mol)
NC(N)C(=O)[N-]CCF	N	351.1
[NH-]C(N)C(=O)NCCF	N	374.6
N[C-](N)C(=O)NCCF	C	375.0

NC(N)C(=O)NCF

ion formed	atom	deprotonation enthalpy (kcal/mol)
NC(N)C(=O)[N-]CF	N	349.0
N[C-](N)C(=O)NCF	C	370.1
[NH-]C(N)C(=O)NCF	N	374.3